# Computed bonds broken and formed (isolated molecules, 298.15 K, bond dissociation enthalpies in kJ/mol, machine-learned potential, ±2 kJ/mol)

COCC(=O)N=Cc1ccc(N)cc1 + hydrogen chloride, Cl -> COCCl + Nc1ccc(C=NC=O)cc1; broken C-C in COCC(=O)N=Cc1ccc(N)cc1 259.7, Cl-H in hydrogen chloride, Cl 431.1; formed C-Cl in COCCl 349.0, C-H in Nc1ccc(C=NC=O)cc1 301.2; ΔH 690.8 - 650.2 = 40.6 kJ/mol

COCCC(=O)N=CB(O)O + methane, C -> ethane, CC + O=C(CCO)N=CB(O)O; broken C-O in COCCC(=O)N=CB(O)O 361.8, C-H in methane, C 438.0; formed C-C in ethane, CC 376.5, O-H in O=C(CCO)N=CB(O)O 450.7; ΔH 799.8 - 827.2 = -27.4 kJ/mol